One bond to hydrogen stretched or pressed: computed positions (Å) and forces (kcal/mol/Å, ±0.2); atoms in the order of the SMILES, hydrogens last

| molecule | bond | relaxed length (Å) | length (Å) | force on H, away from its neighbour (kcal/mol/Å) | energy above the relaxed shape (kcal/mol) |
| --- | --- | --- | --- | --- | --- |
| CN(C)CC#CCc1ccccc1 | C4–H21 | 1.091 | 1.003 | 84.9 | 3.4 |

CN(C)CC#CCc1ccccc1:

{"atoms": ["C", "N", "C", "C", "C", "C", "C", "C", "C", "C", "C", "C", "C", "H", "H", "H", "H", "H", "H", "H", "H", "H", "H", "H", "H", "H", "H", "H"],
 "positions": [[-0.559, 2.657, 0.722], [-0.679, 2.978, -0.691], [-1.807, 2.279, -1.282], [0.557, 2.701, -1.409], [0.966, 1.284, -1.398], [1.231, 0.107, -1.342], [1.523, -1.323, -1.221], [0.845, -1.92, -0.008], [1.494, -1.943, 1.224], [0.859, -2.462, 2.347], [-0.435, -2.962, 2.248], [-1.088, -2.941, 1.021], [-0.45, -2.423, -0.101], [-0.398, 1.585, 0.901], [-1.473, 2.959, 1.231], [0.274, 3.21, 1.151], [-2.722, 2.595, -0.784], [-1.882, 2.536, -2.337], [-1.722, 1.187, -1.195], [0.434, 3.033, -2.441], [1.286, 3.258, -1.003], [2.602, -1.469, -1.15], [1.189, -1.84, -2.121], [2.5, -1.551, 1.304], [1.375, -2.478, 3.297], [-0.928, -3.368, 3.119], [-2.093, -3.331, 0.936], [-0.962, -2.405, -1.055]],
 "forces": [[-0.4, -0.1, -0.3], [-2.3, -0.8, -0.9], [-0.2, 0.4, 0.4], [-57.4, -43.2, -33.4], [-0.6, -2.7, -0.8], [-0.1, 0.7, 0.0], [-0.1, -0.3, 0.4], [0.3, 0.0, -0.6], [0.6, 0.1, 0.4], [-0.2, 0.1, -0.2], [0.1, -0.2, 0.7], [0.0, 0.0, -0.7], [-0.4, 0.1, 0.2], [0.0, 0.0, 0.0], [0.5, 0.0, 0.0], [0.1, 0.0, 0.3], [0.0, -0.1, 0.0], [-0.1, 0.1, 0.1], [0.1, -0.1, 0.1], [-1.2, -1.2, -0.2], [61.5, 47.1, 34.7], [-0.2, 0.1, 0.0], [0.1, 0.0, -0.1], [-0.2, -0.1, -0.1], [0.0, 0.0, 0.0], [0.0, 0.1, -0.1], [-0.1, 0.0, 0.0], [0.1, -0.1, 0.1]]}